Computed enthalpies of isomers (gas phase, 298.15 K)

C9H13N3OS (±0.2 kcal/mol)

isomer	enthalpy above the lowest of these (kcal/mol)
CS[C@H]1c2nncnc2[C@@H]1OC(C)C	0.1
CS[C@H]1c2nncnc2[C@H]1OC(C)C	0.0

C8H17N3O4 (±0.7 kcal/mol)

isomer	enthalpy above the lowest of these (kcal/mol)
NCO[C@H]1CCCC[C@@]1(C[N+](=O)[O-])NO	74.6
CN(CCO)[C@H]1CC[C@@](O)([N+](=O)[O-])[C@@H]1N	46.7
CN[C@]1(O)O[C@@H](NC(C)=O)CC[C@H]1NO	0.0